Conformers (calculated, gas phase, atoms numbered as in the SMILES, hydrogens last, ±0.004 eV):

COC(F)(F)c1[nH]ncc1OCCP(C)C:

conformer,shape,ΔE (eV)
1,C1-O2-C3-F4 -50°; O2-C3-C6-N7 -126°; C9-C10-O11-C12 0°; C10-O11-C12-C13 179°; O11-C12-C13-P14 -65°,0.000
2,C1-O2-C3-F4 -58°; O2-C3-C6-N7 0°; C9-C10-O11-C12 2°; C10-O11-C12-C13 179°; O11-C12-C13-P14 178°,0.021
3,C1-O2-C3-F4 58°; O2-C3-C6-N7 1°; C9-C10-O11-C12 -11°; C10-O11-C12-C13 -75°; O11-C12-C13-P14 179°,0.038
4,C1-O2-C3-F4 60°; O2-C3-C6-N7 2°; C9-C10-O11-C12 7°; C10-O11-C12-C13 173°; O11-C12-C13-P14 -80°,0.055
5,C1-O2-C3-F4 59°; O2-C3-C6-N7 1°; C9-C10-O11-C12 0°; C10-O11-C12-C13 180°; O11-C12-C13-P14 -179°,0.065

COC(F)(F)c1ccc(C#N)c(/N=C/[C@]2(N(C)C)CC[C@@H](F)O2)c1:

conformer,shape,ΔE (eV)
1,C1-O2-C3-F4 -55°; O2-C3-C6-C7 -158°; C9-C12-N13-C14 129°; N13-C14-C15-N16 -147°; C14-C15-N16-C17 -177°,0.000
2,C1-O2-C3-F4 56°; O2-C3-C6-C7 166°; C9-C12-N13-C14 -66°; N13-C14-C15-N16 97°; C14-C15-N16-C17 42°,0.009
3,C1-O2-C3-F4 -57°; O2-C3-C6-C7 -143°; C9-C12-N13-C14 -67°; N13-C14-C15-N16 118°; C14-C15-N16-C17 -70°,0.021
4,C1-O2-C3-F4 -59°; O2-C3-C6-C7 -17°; C9-C12-N13-C14 -63°; N13-C14-C15-N16 97°; C14-C15-N16-C17 56°,0.047
5,C1-O2-C3-F4 -58°; O2-C3-C6-C7 46°; C9-C12-N13-C14 64°; N13-C14-C15-N16 137°; C14-C15-N16-C17 -68°,0.053

COC(F)(F)c1ccc(C#N)c(/N=C\[C@]2(N(C)C)CC[C@H](F)O2)c1:

conformer,shape,ΔE (eV)
1,C1-O2-C3-F4 55°; O2-C3-C6-C7 -11°; C9-C12-N13-C14 83°; N13-C14-C15-N16 33°; C14-C15-N16-C17 65°,0.000
2,C1-O2-C3-F4 56°; O2-C3-C6-C7 -30°; C9-C12-N13-C14 -114°; N13-C14-C15-N16 42°; C14-C15-N16-C17 -172°,0.008
3,C1-O2-C3-F4 56°; O2-C3-C6-C7 -55°; C9-C12-N13-C14 83°; N13-C14-C15-N16 33°; C14-C15-N16-C17 -169°,0.010
4,C1-O2-C3-F4 59°; O2-C3-C6-C7 27°; C9-C12-N13-C14 -102°; N13-C14-C15-N16 -126°; C14-C15-N16-C17 63°,0.067

COC(F)(F)c1cccc([C@H](N(C)C)C(F)(F)F)c1:

conformer,shape,ΔE (eV)
1,C1-O2-C3-F4 -58°; O2-C3-C6-C7 175°; C9-C10-C11-N12 80°; C10-C11-N12-C13 78°; C10-C11-C15-F16 -50°,0.000
2,C1-O2-C3-F4 -59°; O2-C3-C6-C7 121°; C9-C10-C11-N12 48°; C10-C11-N12-C13 63°; C10-C11-C15-F16 -162°,0.001
3,C1-O2-C3-F4 -56°; O2-C3-C6-C7 26°; C9-C10-C11-N12 -134°; C10-C11-N12-C13 -174°; C10-C11-C15-F16 -162°,0.002
4,C1-O2-C3-F4 -60°; O2-C3-C6-C7 118°; C9-C10-C11-N12 -135°; C10-C11-N12-C13 63°; C10-C11-C15-F16 -44°,0.007
5,C1-O2-C3-F4 58°; O2-C3-C6-C7 -89°; C9-C10-C11-N12 -133°; C10-C11-N12-C13 63°; C10-C11-C15-F16 77°,0.012

COC(F)(F)c1cnnc(P(C)C)c1:

conformer,shape,ΔE (eV)
1,C1-O2-C3-F4 -59°; O2-C3-C6-C7 160°; N9-C10-P11-C12 50°,0.000
2,C1-O2-C3-F4 -57°; O2-C3-C6-C7 47°; N9-C10-P11-C12 -13°,0.005
3,C1-O2-C3-F4 61°; O2-C3-C6-C7 44°; N9-C10-P11-C12 -43°,0.012
4,C1-O2-C3-F4 -58°; O2-C3-C6-C7 -89°; N9-C10-P11-C12 50°,0.016

COC(F)(F)c1nccnn1:

conformer,shape,ΔE (eV)
1,C1-O2-C3-F4 59°; O2-C3-C6-N7 -84°,0.000
2,C1-O2-C3-F4 -176°; O2-C3-C6-N7 82°,0.070
3,C1-O2-C3-F4 -64°; O2-C3-C6-N7 -96°,0.095